## Geometry, calculated (gas phase, Å, at the energy minimum)

46
C16H27N3
C -1.860 1.591 1.460
H -1.191 -0.482 1.354
C -2.364 2.347 2.699
H -0.604 1.584 -2.112
C 1.728 -1.407 -1.995
N -2.999 1.118 0.663
H -2.673 0.630 -0.163
C 1.985 -3.293 -0.444
C 0.465 1.635 -2.347
N -3.171 0.051 3.444
C 1.666 -2.949 -1.897
H 2.761 -0.674 -0.252
C 1.324 -2.146 0.307
H -3.308 2.858 2.494
H -1.176 2.216 0.877
H 0.633 2.615 -2.797
H -3.557 0.123 2.506
C 0.891 0.324 -0.184
N 0.319 0.724 2.242
C 1.130 0.677 1.263
C 0.800 0.562 -3.375
H 2.163 0.952 1.487
H 2.326 -3.434 -2.615
C 1.724 -0.915 -0.514
C -1.709 0.109 3.374
H 1.621 -4.275 -0.149
H -0.355 -0.999 -2.415
C -2.482 1.302 3.784
H 0.647 -3.277 -2.122
H 1.042 2.457 -0.464
H -1.167 -0.514 4.070
H 1.835 0.692 -3.707
C 0.619 -0.877 -2.902
H 2.323 1.554 -1.243
C 1.247 1.552 -1.042
H -0.166 0.095 -0.335
H -1.633 3.098 3.001
H 0.173 0.728 -4.254
H 0.237 -2.269 0.278
H 2.678 -1.116 -2.450
C -1.083 0.377 2.023
H -2.567 1.613 4.815
H 3.064 -3.271 -0.273
H 0.593 -1.525 -3.782
H -3.544 1.908 0.339
H 1.619 -2.069 1.353
SMILES: N[C@H]1C[C@H]2N[C@H]2[C@@H]1/N=C\[C@H]1CCCC[C@@H]2CCC[C@@H]21

27
C8H16N2S
H 4.465 -0.769 0.212
H 3.605 -1.061 1.564
C -2.482 -0.896 -0.226
H -0.019 -0.680 -1.212
H 2.510 -0.628 -1.101
H 1.229 -2.214 0.294
N -1.234 -1.286 0.418
H 1.134 -1.017 1.590
N 3.607 -1.177 0.558
C 2.459 -0.515 -0.017
H -3.284 -1.519 0.168
H -1.084 -2.281 0.307
C -0.084 -0.565 -0.113
H -2.446 -1.046 -1.317
H 0.962 1.612 -1.474
C -1.580 1.417 -0.425
H 0.769 2.793 -0.183
C -2.752 0.571 0.058
C 0.904 1.731 -0.389
S 2.493 1.281 0.344
H -1.731 2.469 -0.173
H -3.676 0.883 -0.430
C -0.260 0.927 0.169
H -2.881 0.701 1.134
H -0.287 1.053 1.255
C 1.180 -1.141 0.505
H -1.519 1.357 -1.517
SMILES: N[C@H]1C[C@H]2NCCC[C@@H]2CS1

27
C8H16N2S
C 1.095 -1.415 1.852
C 2.168 -0.367 1.576
H 2.075 0.442 2.305
C -0.442 -0.370 0.289
H -0.277 -1.201 -0.411
N -0.264 -0.936 1.623
H 1.160 -1.782 2.876
H -2.544 -0.165 -3.087
S -1.202 2.019 -1.733
H 0.407 1.557 0.649
H -2.032 0.935 0.869
C -2.260 0.605 -1.230
H 3.161 -0.803 1.700
N -2.310 -0.501 -2.163
H -3.255 1.047 -1.189
H -1.409 -0.955 -2.235
C 0.403 1.240 -1.462
H 2.724 0.985 -0.025
H -2.545 -0.702 0.437
H 2.191 -0.601 -0.561
H -0.491 -0.226 2.311
C 1.998 0.193 0.169
C -1.879 0.117 0.162
H 1.252 -2.274 1.193
C 0.581 0.723 -0.042
H 0.546 0.429 -2.182
H 1.147 2.004 -1.691
SMILES: N[C@H]1C[C@@H]2NCCC[C@H]2CS1

18
C5H10N2O
H -0.258 -0.352 3.091
H 1.845 0.657 0.389
C 0.071 -0.519 1.085
H -1.924 -0.354 0.084
C -0.276 1.017 -0.446
H -0.231 2.094 -0.326
N -0.498 0.649 -1.840
C -1.163 0.257 0.565
H -0.557 -1.416 -1.588
H -1.625 0.888 1.321
H 0.015 -1.603 0.952
H 0.012 1.299 -2.426
O 1.293 -0.627 -1.103
N 0.454 -0.091 2.422
H 0.447 -0.871 -2.958
C 0.951 0.167 0.013
H 1.309 -0.551 2.707
C 0.134 -0.647 -1.943
SMILES: N[C@H]1C[C@@H]2NCO[C@H]12